Bond dissociation enthalpy by substituent (calculated, gas phase, 298.15 K, ±0.02 eV)

substituent: molecule, product, bond dissociation enthalpy (eV)
- trimethylsilyl: COC(=O)OC[Si](C)(C)C, COC([O])=O + [CH2][Si](C)(C)C, 3.644
- carbamoyl: COC(=O)OCC(N)=O, COC([O])=O + [CH2]C(N)=O, 3.709
- amino: COC(=O)OCN, COC([O])=O + [CH2]N, 3.815
- acetoxy: COC(=O)OCOC(C)=O, COC([O])=O + [CH2]OC(C)=O, 3.920
- hydroxymethyl: COC(=O)OCCO, COC([O])=O + [CH2]CO, 3.938

- fluoromethyl: CC(=O)C(=O)CF, C[C]=O + O=[C]CF, 3.169
- oxiranyl: CC(=O)C(=O)C1CO1, C[C]=O + O=[C]C1CO1, 3.174
- allyl: C=CCC(=O)C(C)=O, C=CC[C]=O + C[C]=O, 3.176
- cyanomethyl: CC(=O)C(=O)CC#N, C[C]=O + N#CC[C]=O, 3.246
- amino: CC(=O)C(N)=O, C[C]=O + N[C]=O, 3.456

- fluoro: CSCNC(=O)OCF, CSCN[C]=O + [O]CF, 4.111
- vinyl: C=CCOC(=O)NCSC, C=CC[O] + CSCN[C]=O, 4.313
- H: COC(=O)NCSC, C[O] + CSCN[C]=O, 4.319
- nitro: CSCNC(=O)OC[N+](=O)[O-], CSCN[C]=O + [O]C[N+](=O)[O-], 4.347
- methoxycarbonyl: COC(=O)COC(=O)NCSC, COC(=O)C[O] + CSCN[C]=O, 4.451